Relaxed molecules, computed positions (Å). Atoms in no particular order

30
C12H14BNO2
H -1.312 -2.299 0.911
O 0.605 -1.061 6.827
H 0.293 1.882 -1.052
H -1.124 -1.214 -3.647
H -0.769 -2.172 3.197
C 0.772 -0.272 4.458
C 0.324 -0.292 3.182
H -1.289 -1.575 -1.321
C -0.413 -1.373 2.556
C -0.702 -0.228 -3.496
H 0.842 -2.922 4.287
C -0.384 -0.491 0.216
C -0.424 0.563 -4.601
C -0.444 0.211 -2.195
C 0.115 1.839 -4.436
H -0.069 2.410 -6.374
H 0.194 0.379 0.495
C -0.733 -1.444 1.243
H 0.496 0.586 2.569
H 0.786 3.283 -2.992
N 0.449 2.623 -5.538
O 0.701 -2.752 5.219
C 0.095 1.495 -2.042
H 1.244 0.648 4.784
H 0.475 3.612 -5.359
H -0.622 0.192 -5.598
C -0.738 -0.673 -1.073
C 0.371 2.294 -3.137
H 0.582 -1.831 7.401
B 0.677 -1.416 5.515

Bonds of each atom but hydrogen, with their lengths:
O2: H29 0.961, B30 1.361
C6: C7 1.353, H24 1.084, B30 1.560
C7: C6 1.353, C9 1.450, H19 1.085
C9: H5 1.084, C7 1.450, C18 1.353
C10: H4 1.083, C13 1.387, C14 1.397
C12: H17 1.081, C18 1.444, C27 1.349
C13: C10 1.387, C15 1.395, H26 1.082
C14: C10 1.397, C23 1.401, C27 1.458
C15: C13 1.395, N21 1.393, C28 1.400
C18: H1 1.085, C9 1.353, C12 1.444
N21: C15 1.393, H16 1.006, H25 1.005
O22: H11 0.958, B30 1.369
C23: H3 1.081, C14 1.401, C28 1.383
C27: H8 1.086, C12 1.349, C14 1.458
C28: C15 1.400, H20 1.082, C23 1.383
B30: O2 1.361, C6 1.560, O22 1.369

Double bonds: C6=C7, C9=C18, C12=C27
Aromatic bonds: C10:C13, C10:C14, C13:C15, C14:C23, C15:C28, C23:C28

SMILES: Nc1ccc(/C=C/C=C\C=C/B(O)O)cc1

Atoms in the order of the SMILES: N21, C15, C13, C10, C14, C27, C12, C18, C9, C7, C6, B30, O22, O2, C23, C28

---

11
C4H4F2O
C 0.809 -1.063 -0.339
C -1.238 0.498 -0.052
F -2.002 -0.491 0.490
H 0.690 -1.136 -1.418
H 1.869 -1.109 -0.105
C 0.202 0.219 0.166
H 0.318 -1.919 0.122
H -1.570 1.448 0.363
F -1.528 0.495 -1.384
O 1.541 1.928 1.357
C 0.911 1.129 0.800

Bonds of each atom but hydrogen, with their lengths:
C1: H4 1.088, H5 1.086, C6 1.506, H7 1.089
C2: F3 1.362, C6 1.483, H8 1.089, F9 1.363
F3: C2 1.362
C6: C1 1.506, C2 1.483, C11 1.316
F9: C2 1.363
O10: C11 1.160
C11: C6 1.316, O10 1.160

Double bonds: C6=C11, O10=C11

SMILES: CC(=C=O)C(F)F

Atoms in the order of the SMILES: C1, C6, C11, O10, C2, F9, F3